## Tautomeric equilibria, computed (gas phase, 298.15 K, ±0.4 to 0.8 kcal/mol)

tautomer A,tautomer B,ΔH (A to B) (kcal/mol),ΔG (A to B) (kcal/mol)
O=C1CC=C(CO)O1,OCc1ccc(O)o1,11.7,11.1
CC(O)=Nc1ccc(C(C)(C)C)cc1C(C)(C)C,CC(=O)Nc1ccc(C(C)(C)C)cc1C(C)(C)C,-6.9,-7.4
C=C(O)Nc1ccc(C(C)(C)C)cc1C(C)(C)C,CC(=O)Nc1ccc(C(C)(C)C)cc1C(C)(C)C,-22.7,-23.2
OCCCc1nn[nH]n1,OCCCc1nnn[nH]1,-0.8,-1.1